Calculated bonds broken and formed (isolated molecules, 298.15 K, bond dissociation enthalpies in kJ/mol, ±2 kJ/mol)

C=CCC(=O)C=CC(C)=O + [H][H] → C=CCC(=O)C=C + CC=O: ΔH -4.7 kJ/mol
  broken: C-C in C=CCC(=O)C=CC(C)=O 394.7, H-H in [H][H] 435.4
  formed: C-H in C=CCC(=O)C=C 461.9, C-H in CC=O 372.9